Computed positions (Å), displacements from the relaxed shape (Å), forces (eV/Å, ±0.009) and work on the way back, half of force times distance (eV), distorted molecules. Atoms in the order of the SMILES, hydrogens last

C[C@@H](CC1CC1)C(=O)O:

21
positions, displacements, forces, work
C 1.509 -1.959 -0.860 -0.035 -0.056 -0.002 0.439 3.135 -0.066 0.095
C 1.073 -0.554 -0.363 0.007 -0.006 -0.025 1.143 0.486 0.162 -0.001
C -0.315 -0.276 -0.886 0.023 -0.057 -0.042 -0.550 2.476 2.876 0.137
C -0.766 1.162 -0.475 0.024 -0.006 0.002 0.711 -0.382 -3.236 -0.006
C -2.289 1.482 -0.406 -0.032 0.007 0.003 0.763 -2.101 -0.519 0.020
C -1.393 1.362 0.761 0.051 -0.053 -0.094 -1.123 2.987 5.423 0.363
C 1.098 -0.555 1.190 0.028 0.034 0.021 -0.726 -1.217 -0.770 0.039
O 0.340 -1.276 1.803 0.007 -0.012 -0.040 0.408 0.620 0.057 0.003
O 2.061 0.164 1.792 0.038 -0.032 0.079 0.573 1.095 -8.122 0.327
H 2.484 -2.077 -0.539 -0.064 0.056 -0.034 2.101 -0.688 0.701 0.098
H 1.558 -1.893 -1.913 0.002 0.007 0.033 -0.260 -0.302 -1.185 0.021
H 0.925 -2.724 -0.504 0.055 -0.035 0.015 -1.591 -1.639 0.708 0.010
H 1.806 0.241 -0.734 0.047 0.009 -0.080 -0.901 -1.110 0.432 0.043
H -0.399 -0.362 -1.909 -0.053 -0.023 0.021 0.161 -0.380 -2.302 0.024
H -1.009 -0.957 -0.417 0.027 -0.004 0.016 -0.224 -0.363 0.102 0.001
H -0.212 2.016 -0.891 -0.055 0.050 -0.044 0.136 -0.699 0.205 0.026
H -2.904 0.611 -0.670 0.036 -0.049 -0.071 0.030 0.733 0.211 0.025
H -2.587 2.455 -0.673 0.007 0.014 0.078 -0.446 0.702 -0.451 0.014
H -1.251 2.392 1.346 -0.018 0.047 -0.015 -0.044 -2.285 -1.384 0.043
H -1.542 0.580 1.505 0.045 0.017 0.003 0.128 -0.079 -0.493 -0.001
H 1.987 0.068 2.642 0.032 -0.009 -0.027 -0.730 -0.989 7.653 0.111

Sum of the work: 1.393 eV. Energy above the relaxed shape: 1.351 eV

CC(=O)C/C=C/OCC=O:

20
positions, displacements, forces, work
C 3.694 0.073 -0.940 0.000 0.000 0.000 -0.084 0.026 -0.097 0.000
C 2.370 -0.227 -0.284 0.000 0.000 0.000 -0.155 -0.134 0.481 0.000
O 2.296 -0.696 0.828 0.000 0.000 0.000 -0.016 0.073 -0.073 0.000
C 1.133 0.073 -1.115 0.000 0.000 0.000 2.803 1.997 -2.495 0.000
C -0.098 0.175 -0.507 0.041 0.284 -0.150 3.262 -13.831 4.025 2.199
C -1.042 0.868 -0.267 0.000 0.000 0.000 -6.636 8.427 0.178 0.000
O -2.225 0.838 0.399 0.000 0.000 0.000 0.422 -0.538 -0.010 0.000
C -2.513 -0.359 1.086 0.000 0.000 0.000 0.035 -0.260 0.093 0.000
C -3.841 -0.176 1.775 0.000 0.000 0.000 -0.012 0.039 -0.011 0.000
O -4.375 -1.058 2.396 0.000 0.000 0.000 0.014 0.018 -0.015 0.000
H 3.760 -0.431 -1.904 0.000 0.000 0.000 0.007 0.004 -0.010 0.000
H 3.776 1.144 -1.131 0.000 0.000 0.000 -0.015 -0.024 0.006 0.000
H 4.506 -0.247 -0.296 0.000 0.000 0.000 -0.025 -0.027 0.012 0.000
H 1.218 1.086 -1.514 0.000 0.000 0.000 1.090 0.252 -0.659 0.000
H 1.178 -0.592 -1.984 0.000 0.000 0.000 -0.231 -0.027 0.097 0.000
H -0.280 -1.056 0.143 0.000 0.000 0.000 0.409 3.096 -1.643 0.000
H -0.903 1.828 -0.744 0.000 0.000 0.000 -0.793 0.944 0.051 0.000
H -2.575 -1.208 0.400 0.000 0.000 0.000 -0.010 0.006 0.065 0.000
H -1.745 -0.579 1.834 0.000 0.000 0.000 -0.051 -0.037 -0.010 0.000
H -4.290 0.827 1.672 0.000 0.000 0.000 -0.012 -0.006 0.011 0.000

Sum of the work: 2.199 eV. Energy above the relaxed shape: 2.641 eV